# Computed acidities of CSCC(O)CCl (isolated molecules, 298.15 K, machine-learned potential, ±1.8 kJ/mol)

ion formed: atom; deprotonation enthalpy (kJ/mol)
CSCC([O-])CCl: O; 1501.2